Computed isomers (isolated molecules, 298.15 K)

**C12H10N2O (±0.011 eV)**

isomer	ΔH relative to the lowest isomer listed (eV)
N#Cc1ccc(/C=C/C=C/C(N)=O)cc1	0.000
N#Cc1ccc(/C=C/C=C\C(N)=O)cc1	0.030
N#Cc1ccc(/C=C\C=C\C(N)=O)cc1	0.111
N#Cc1ccc(/C=C\C=C/C(N)=O)cc1	0.182

**C10H12N2O2 (±0.03 eV)**

isomer	ΔH relative to the lowest isomer listed (eV)
CC(=O)NCC(=O)Nc1ccccc1	0.000
CC(=O)c1cccc(NCC(N)=O)c1	0.402
CC(=O)CNc1cccc(C(N)=O)c1	0.442
CC(=O)NCNc1cccc(C=O)c1	0.689
CC(=O)Nc1cccc(NCC=O)c1	0.893
NCc1cccc(NC(=O)CC=O)c1	0.941
O=[N+]([O-])CNc1cccc(C2CC2)c1	4.520
O=[N+]([O-])c1cccc(NCC2CC2)c1	4.596

**C8H9F3O (±0.02 eV)**

isomer	ΔH relative to the lowest isomer listed (eV)
FC(F)(F)OC1=C[C@@H]2CC[C@H]1C2	0.000
C[C@H]1C=C[C@H](OC(F)(F)F)C=C1	0.003
CO[C@H]1C=C[C@@H](C(F)(F)F)C=C1	0.492
CC(=O)C[C@@H]1C=C(C(F)(F)F)C1	0.568
CC(=O)/C(=C/C(F)(F)F)C1CC1	0.684
C=C/C=C(\OC(F)(F)F)C1CC1	1.095
C=C(C)[C@@H]1C=C(OC(F)(F)F)C1	1.110
C=CCC1=C[C@@H](OC(F)(F)F)C1	1.217
CC#C[C@@H]1CC[C@H]1OC(F)(F)F	1.408
C#CC[C@@H]1CC[C@H]1OC(F)(F)F	1.528
FC(F)(F)/C=C(/C1CC1)[C@@H]1CO1	1.840
FC(F)(F)OC1=C[C@@H]1C1CCC1	2.745